Geometry, calculated (gas phase, Å, at the energy minimum):

C[C@@H](F)S(C)(=O)=O, C3H7FO2S

14
C[C@@H](F)S(C)(=O)=O
H 0.7148 -0.7700 -1.1996
H -2.2738 -0.8395 0.2301
O -0.6567 1.0589 1.4740
O -0.1987 1.7752 -0.8646
C 0.6694 -0.5546 -0.1320
F 0.2010 -1.6781 0.5165
S -0.5537 0.7561 0.0793
H -2.8166 0.7573 -0.3647
H 2.7229 -0.9024 0.2854
H 1.8802 0.0813 1.5031
C 1.9884 -0.1158 0.4396
H 2.3231 0.7897 -0.0619
C -2.0528 -0.0133 -0.4380
H -1.9475 -0.3448 -1.4671

Rotational constants (GHz): 3.115, 2.049, 1.695

C[C@@H](F)[S@@](C)=O, C3H7FOS

13
C[C@@H](F)[S@@](C)=O
O -1.5985 1.0376 -0.6913
H -0.7437 -0.9495 2.1309
S -1.1215 -0.2391 -0.1159
H 0.7248 0.9536 -1.9575
H 2.2169 0.0257 -1.6734
H -2.3013 -0.1115 1.9028
C -1.2409 -0.0988 1.6673
H 0.7548 -0.7921 -2.2539
C 1.1315 0.0045 -1.6142
H -0.7884 0.8390 1.9757
C 0.7072 -0.2313 -0.1913
F 1.2265 0.7584 0.6172
H 1.0325 -1.1964 0.2036

Rotational constants (GHz): 4.066, 2.535, 1.949

C[C@@H](F)[SiH3], C2H7FSi

11
C[C@@H](F)[SiH3]
H -1.4895 -0.6412 0.0612
C -0.5574 -0.1583 0.3643
H -1.1919 2.2222 -0.9015
Si -0.1075 1.2268 -0.8432
H 1.4513 -0.7380 0.8841
H 0.2208 -1.9511 1.2643
H 1.1440 1.8631 -0.3922
C 0.5266 -1.1984 0.5394
H 0.0950 0.6325 -2.1804
F -0.8125 0.4367 1.6159
H 0.7213 -1.6942 -0.4119

Rotational constants (GHz): 8.090, 4.178, 3.063

C[C@@H](F)c1ccncc1, C7H8FN

17
C[C@@H](F)c1ccncc1
C -0.2139 -0.2380 -0.1009
C -1.1421 -0.1952 0.9301
H -1.4070 2.4342 -1.7932
C -2.1126 0.8013 0.9134
H 0.9286 -1.7067 -1.1385
C 2.2286 -0.6896 0.2446
H 2.9851 -1.4708 0.2246
H 2.5131 0.0968 -0.4524
H -2.8496 0.8505 1.7044
C -0.3091 0.7250 -1.1012
H -1.1183 -0.9252 1.7245
C -1.3138 1.6788 -1.0238
F 0.5834 -2.2981 0.7367
H 0.3807 0.7341 -1.9349
H 2.1759 -0.2656 1.2456
N -2.2129 1.7321 -0.0369
C 0.8838 -1.2636 -0.1422

Rotational constants (GHz): 3.612, 1.140, 0.947